**Geometry (calculated, gas phase, Å, at the energy minimum)**

C=C(Cl)CO/C=C/[S@@](C)=O, C6H9ClO2S

19
C=C(Cl)CO/C=C/[S@@](C)=O
C -1.671 -1.735 -2.945
C -1.427 -2.097 -1.694
Cl -1.719 -3.714 -1.138
C -0.891 -1.230 -0.601
O -0.686 0.073 -1.108
C -0.196 0.971 -0.230
C 0.101 0.768 1.057
S 0.664 2.166 1.987
C 2.301 1.519 2.353
O 0.857 3.280 1.030
H -2.059 -2.438 -3.664
H -1.473 -0.718 -3.245
H -1.601 -1.206 0.231
H 0.052 -1.644 -0.231
H -0.051 1.945 -0.676
H -0.038 -0.155 1.600
H 2.817 2.272 2.943
H 2.815 1.348 1.409
H 2.205 0.596 2.922

Rotational constants (GHz): 2.697, 0.321, 0.296

C=C(Cl)CO/C=C\[S@@](C)=O, C6H9ClO2S

19
C=C(Cl)CO/C=C\[S@@](C)=O
C 1.023 -2.437 -0.283
C 1.973 -1.765 0.354
Cl 3.546 -2.443 0.628
C 1.853 -0.383 0.925
O 0.603 0.210 0.626
C 0.507 0.733 -0.625
C -0.681 0.931 -1.191
S -2.192 0.335 -0.474
C -2.437 1.699 0.673
O -3.225 0.463 -1.527
H 0.052 -1.985 -0.421
H 1.200 -3.431 -0.660
H 1.927 -0.425 2.010
H 2.671 0.240 0.552
H 1.441 1.011 -1.101
H -0.789 1.398 -2.159
H -1.605 1.713 1.376
H -3.375 1.512 1.191
H -2.492 2.624 0.103

Rotational constants (GHz): 2.742, 0.377, 0.358

C[S@@](=O)[C@H](c1ccccc1)c1ccc(N)cc1, C14H15NOS

32
C[S@@](=O)[C@H](c1ccccc1)c1ccc(N)cc1
C -2.289 -1.026 2.006
S -1.552 -1.801 0.560
O -2.693 -2.309 -0.239
C -0.975 -0.231 -0.241
C -0.523 -0.552 -1.647
C -1.493 -0.876 -2.601
C -1.125 -1.192 -3.902
C 0.216 -1.187 -4.272
C 1.185 -0.858 -3.332
C 0.819 -0.542 -2.027
C 0.023 0.431 0.662
C -0.162 1.754 1.062
C 0.727 2.380 1.924
C 1.833 1.690 2.424
N 2.762 2.330 3.242
C 2.023 0.363 2.033
C 1.132 -0.254 1.167
H -3.033 -0.306 1.668
H -1.526 -0.552 2.617
H -2.773 -1.829 2.555
H -1.884 0.373 -0.296
H -2.533 -0.896 -2.311
H -1.886 -1.445 -4.627
H 0.503 -1.432 -5.285
H 2.229 -0.841 -3.612
H 1.582 -0.269 -1.313
H -1.018 2.305 0.693
H 0.566 3.411 2.211
H 3.291 1.715 3.836
H 2.396 3.115 3.755
H 2.878 -0.187 2.407
H 1.301 -1.285 0.884

Rotational constants (GHz): 0.657, 0.294, 0.227

CCN1[C@@H](OC)[C@@](Cl)(S(C)(=O)=O)C[C@@H]1O, C8H16ClNO4S

31
CCN1[C@@H](OC)[C@@](Cl)(S(C)(=O)=O)C[C@@H]1O
C 0.583 2.963 1.585
C 1.182 1.586 1.799
N 0.317 0.530 1.293
C 0.005 0.548 -0.104
O 1.180 0.556 -0.881
C 1.133 1.368 -2.048
C -0.748 -0.801 -0.234
Cl -2.378 -0.614 0.476
S -0.975 -1.334 -1.955
C -2.045 -2.734 -1.836
O 0.288 -1.802 -2.442
O -1.665 -0.282 -2.640
C 0.126 -1.723 0.600
C 0.641 -0.813 1.731
O 0.068 -1.080 2.990
H -0.416 3.018 2.016
H 0.514 3.211 0.526
H 1.207 3.719 2.058
H 1.301 1.399 2.866
H 2.172 1.530 1.335
H -0.635 1.392 -0.369
H 0.429 0.985 -2.784
H 2.135 1.354 -2.465
H 0.863 2.394 -1.789
H -2.069 -3.134 -2.848
H -3.033 -2.427 -1.515
H -1.606 -3.461 -1.159
H -0.404 -2.585 0.995
H 0.954 -2.050 -0.027
H 1.713 -0.958 1.880
H -0.837 -0.754 2.948

Rotational constants (GHz): 0.721, 0.427, 0.348

CCN1[C@@H](OC)[C@](Cl)(S(C)(=O)=O)C[C@@H]1O, C8H16ClNO4S

31
CCN1[C@@H](OC)[C@](Cl)(S(C)(=O)=O)C[C@@H]1O
C -1.751 -2.166 1.440
C -0.253 -2.133 1.201
N 0.130 -1.070 0.285
C -0.124 0.272 0.676
O 0.543 0.619 1.876
C -0.237 1.396 2.769
C 0.504 1.024 -0.517
Cl 0.767 2.742 -0.165
S -0.642 0.905 -1.945
C -0.166 2.207 -3.041
O -1.965 1.167 -1.463
O -0.362 -0.322 -2.639
C 1.791 0.246 -0.757
C 1.451 -1.193 -0.311
O 1.452 -2.139 -1.341
H -2.097 -1.281 1.972
H -2.012 -3.034 2.044
H -2.285 -2.225 0.493
H 0.284 -2.034 2.152
H 0.065 -3.064 0.734
H -1.192 0.474 0.770
H -1.156 0.870 3.040
H 0.365 1.543 3.661
H -0.492 2.367 2.343
H -0.446 3.168 -2.630
H -0.718 1.990 -3.953
H 0.903 2.147 -3.228
H 2.126 0.265 -1.791
H 2.564 0.671 -0.121
H 2.193 -1.554 0.405
H 0.762 -1.858 -1.957

Rotational constants (GHz): 0.616, 0.480, 0.382